Computed geometry and vibrations (isolated molecules, Å, at the energy minimum)

**COc1cnccc1C(=O)OCCC[C@H]1C[C@@H]2SCN[C@@H]2NCN1, C16H24N4O3S**

Frequencies (harmonic, cm-1): 12, 23, 40, 44, 58, 72, 88, 107, 115, 138, 170, 185, 211, 237, 248, 259, 271, 276, 288, 298, 318, 322, 347, 356, 403, 423, 435, 453, 460, 525, 545, 557, 561, 593, 601, 615, 675, 700, 710, 720, 736, 767, 781, 806, 808, 816, 842, 843, 863, 869, 889, 904, 920, 924, 954, 970, 993, 996, 1013, 1028, 1043, 1057, 1076, 1097, 1100, 1108, 1123, 1138, 1157, 1160, 1172, 1181, 1187, 1190, 1196, 1217, 1231, 1235, 1258, 1266, 1278, 1280, 1290, 1303, 1306, 1319, 1330, 1336, 1349, 1359, 1365, 1382, 1394, 1399, 1407, 1411, 1430, 1432, 1454, 1480, 1482, 1483, 1485, 1495, 1500, 1507, 1510, 1515, 1522, 1529, 1533, 1603, 1639, 1762, 2942, 2992, 3006, 3024, 3024, 3038, 3041, 3046, 3074, 3084, 3085, 3091, 3097, 3099, 3102, 3112, 3150, 3182, 3189, 3208, 3219, 3528, 3528, 3538
Zero-point energy: 1069 kJ/mol
Entropy at 298.15 K (vibrations below 60 cm^-1 counted as 60): 647.2 J/(mol K)
Rotational constants (GHz): 0.316, 0.169, 0.130

48
C16H24N4O3S
C 2.20 -0.16 -0.56
H 1.65 1.53 -1.82
H 3.35 -0.54 2.03
O -1.22 -3.31 -2.29
C -3.96 -0.10 -0.09
H 2.86 1.95 -0.64
C -4.79 -1.27 -1.86
H 1.34 -2.83 -2.64
C 0.82 -3.17 -0.60
C -2.75 -0.79 -0.10
H -5.62 -1.44 -2.54
C 1.52 -0.93 -1.69
C 0.87 1.91 0.14
H -3.50 -2.76 -2.73
S 0.21 3.52 -0.40
H -4.14 0.69 0.63
N -4.97 -0.32 -0.94
C 0.76 4.36 1.11
C -1.35 -2.61 -1.31
H 3.34 1.62 1.40
H 0.73 -0.66 0.78
C -2.03 0.41 1.81
C 1.64 -2.45 -1.67
H 0.47 -0.64 -1.73
H 2.69 -2.74 -1.52
C -2.57 -1.78 -1.08
C 1.95 1.37 -0.79
H 3.27 -0.34 -0.61
H -0.09 4.44 1.81
H 1.75 -0.41 2.76
H 0.03 1.22 0.16
N 1.83 3.53 1.61
H 0.62 -4.20 -0.90
H 1.12 5.35 0.86
C -3.62 -2.01 -1.97
H 2.11 3.78 2.55
H -2.92 0.11 2.38
H -2.17 1.41 1.40
C 1.41 2.14 1.58
H -1.16 0.39 2.46
N 2.54 1.34 1.96
C 2.36 -0.10 1.90
O -0.44 -2.50 -0.35
N 1.74 -0.67 0.72
H 0.59 1.93 2.29
H 1.95 -0.57 -2.63
O -1.76 -0.53 0.78
H 1.32 -3.14 0.36

**COc1cnccc1[C@H](O)c1nnc(P(C)C)nc1C, C13H17N4O2P**

Frequencies (harmonic, cm-1): 22, 24, 30, 61, 81, 99, 122, 139, 150, 154, 169, 171, 190, 205, 218, 244, 252, 271, 275, 292, 302, 362, 390, 415, 437, 458, 467, 500, 527, 560, 584, 598, 639, 659, 687, 701, 739, 741, 807, 819, 826, 834, 858, 877, 891, 916, 924, 959, 975, 985, 1005, 1055, 1059, 1076, 1093, 1103, 1178, 1182, 1183, 1205, 1212, 1239, 1264, 1286, 1306, 1316, 1329, 1333, 1337, 1346, 1383, 1414, 1436, 1449, 1463, 1465, 1473, 1479, 1482, 1485, 1493, 1505, 1518, 1532, 1566, 1576, 1619, 1641, 3030, 3035, 3039, 3049, 3092, 3104, 3121, 3122, 3125, 3147, 3150, 3153, 3159, 3181, 3198, 3218, 3768
Zero-point energy: 768 kJ/mol
Entropy at 298.15 K (vibrations below 60 cm^-1 counted as 60): 615.0 J/(mol K)
Rotational constants (GHz): 0.528, 0.185, 0.182

37
C13H17N4O2P
H 0.80 -1.95 -2.76
H -4.85 0.27 2.67
C -0.24 -1.62 0.74
C 0.16 -1.23 -0.56
H 0.14 -2.48 2.63
N -0.71 -0.77 -1.44
C -2.33 -0.92 0.16
H 3.37 1.92 -3.94
N -1.50 -1.46 1.09
H -3.41 -0.71 2.94
H 1.13 -3.15 1.32
O 1.93 0.60 0.83
H 1.39 2.44 1.60
H 1.51 -1.55 1.96
H -5.53 1.04 -0.10
H 2.21 -1.83 -0.36
C 2.15 0.01 -1.43
C 2.82 2.22 -0.76
H -3.83 1.54 -0.22
H 2.95 2.99 -0.01
O 1.56 -2.21 -2.22
C 1.57 -1.35 -1.10
H -4.53 0.46 -1.43
H 2.46 -0.36 -3.51
C 0.69 -2.24 1.72
H -3.25 0.91 2.24
N 3.19 2.55 -2.00
C -4.53 0.72 -0.38
C -3.87 0.01 2.28
C 3.06 1.63 -2.95
P -4.09 -0.75 0.62
C 2.30 0.97 -0.43
C 2.01 1.58 1.84
C 2.54 0.36 -2.71
H 1.64 1.11 2.75
H 3.04 1.90 1.99
N -1.99 -0.61 -1.09

**COc1cnccc1/C=C\n1ccnn1, C10H10N4O**

Frequencies (harmonic, cm-1): 26, 39, 74, 106, 139, 167, 222, 232, 263, 287, 306, 430, 465, 490, 533, 588, 606, 639, 650, 704, 742, 756, 770, 794, 819, 846, 880, 899, 917, 956, 962, 980, 1036, 1060, 1086, 1097, 1128, 1175, 1181, 1196, 1203, 1231, 1241, 1279, 1290, 1295, 1331, 1354, 1429, 1453, 1484, 1506, 1508, 1513, 1529, 1538, 1601, 1635, 1714, 3028, 3101, 3166, 3176, 3180, 3196, 3200, 3228, 3277, 3298
Zero-point energy: 510 kJ/mol
Entropy at 298.15 K (vibrations below 60 cm^-1 counted as 60): 465.2 J/(mol K)
Rotational constants (GHz): 1.167, 0.451, 0.394

25
C10H10N4O
C 2.64 -1.82 0.01
N 3.01 -0.33 1.52
H 1.33 0.65 3.06
C -3.31 -0.40 -0.28
C 0.94 1.33 -2.02
H -4.32 -0.79 -0.19
C -0.44 0.64 1.91
H 2.90 -2.57 -0.72
C 1.41 -1.40 0.42
H -1.33 0.52 -2.67
C -2.55 -0.15 0.85
N -2.88 -0.17 -1.52
C 0.83 0.32 2.16
C -1.25 0.35 0.72
H -0.94 1.18 2.70
C -1.65 0.34 -1.66
H 1.95 1.70 -1.89
H 0.97 0.38 -2.55
H 0.41 -1.68 0.14
N 1.67 -0.46 1.36
O 0.43 1.16 -0.71
N 3.59 -1.14 0.70
H 0.35 2.05 -2.58
H -2.94 -0.35 1.83
C -0.81 0.62 -0.59

**COc1cncn1C, C5H8N2O**

Frequencies (harmonic, cm-1): 82, 98, 182, 199, 204, 305, 322, 527, 633, 656, 673, 758, 779, 795, 929, 1078, 1088, 1127, 1159, 1189, 1218, 1249, 1267, 1303, 1392, 1456, 1467, 1489, 1492, 1500, 1517, 1528, 1561, 1625, 3030, 3058, 3100, 3132, 3156, 3168, 3252, 3273
Zero-point energy: 347 kJ/mol
Entropy at 298.15 K (vibrations below 60 cm^-1 counted as 60): 366.9 J/(mol K)
Rotational constants (GHz): 3.392, 2.018, 1.286

16
C5H8N2O
N 1.83 1.21 -0.84
C -0.04 0.33 0.02
H 0.36 -2.37 0.83
H 0.26 2.51 -0.15
C 0.50 -2.10 -0.21
C 1.90 -0.10 -0.86
H -0.40 -2.36 -0.76
H -2.93 0.77 1.33
H -2.22 1.74 0.02
C -2.01 1.14 0.91
O -1.23 0.01 0.56
H -1.49 1.76 1.64
N 0.79 -0.69 -0.35
C 0.60 1.50 -0.29
H 2.73 -0.68 -1.23
H 1.35 -2.66 -0.61

**COc1cncnc1/C=N/O, C6H7N3O2**

Frequencies (harmonic, cm-1): 62, 99, 133, 138, 206, 254, 276, 349, 365, 374, 442, 494, 537, 601, 605, 652, 790, 801, 914, 925, 969, 979, 990, 1061, 1170, 1181, 1198, 1225, 1249, 1282, 1293, 1337, 1436, 1444, 1485, 1498, 1510, 1516, 1596, 1613, 1668, 3028, 3100, 3146, 3168, 3200, 3204, 3836
Zero-point energy: 355 kJ/mol
Entropy at 298.15 K (vibrations below 60 cm^-1 counted as 60): 411.6 J/(mol K)
Rotational constants (GHz): 1.647, 0.894, 0.582

18
C6H7N3O2
H -1.64 1.26 -1.71
N -1.26 -0.65 -2.36
O -0.14 1.22 0.56
H -0.71 -2.59 -2.78
H 2.43 -0.45 3.51
N 1.46 -0.52 1.94
H 1.64 -2.33 0.96
C -0.32 0.24 -0.35
C -0.60 -1.77 -2.08
N 0.18 -1.99 -1.03
C -1.11 0.35 -1.49
H -0.50 2.89 -0.62
C 0.33 -0.99 -0.15
O 2.31 -1.13 2.85
C -0.82 2.44 0.32
H -0.56 3.08 1.15
C 1.21 -1.33 0.98
H -1.90 2.29 0.30

**COc1cncnc1/C=N\O, C6H7N3O2**

Frequencies (harmonic, cm-1): 68, 105, 132, 174, 235, 263, 291, 330, 435, 492, 504, 509, 609, 630, 734, 786, 830, 851, 891, 909, 918, 979, 1005, 1064, 1164, 1183, 1192, 1209, 1248, 1300, 1337, 1372, 1440, 1483, 1494, 1509, 1516, 1545, 1608, 1617, 1638, 3033, 3107, 3174, 3202, 3207, 3226, 3344
Zero-point energy: 358 kJ/mol
Entropy at 298.15 K (vibrations below 60 cm^-1 counted as 60): 400.9 J/(mol K)
Rotational constants (GHz): 1.746, 0.918, 0.604

18
C6H7N3O2
N 0.46 -2.10 1.04
C -0.59 -0.18 -0.62
O 0.71 1.48 0.43
O -2.49 -0.58 -2.71
C 0.36 0.18 0.36
H 1.79 2.91 1.35
C 1.66 1.84 1.43
H 1.59 -0.64 1.93
H -2.07 -1.19 -2.06
H -0.82 1.85 -1.38
H -0.78 -3.37 -0.01
H 1.29 1.59 2.42
N -0.98 -1.45 -0.73
C -1.15 0.83 -1.51
C -0.44 -2.35 0.10
N -2.01 0.67 -2.46
C 0.86 -0.83 1.17
H 2.61 1.33 1.25